Calculated conformers (isolated molecules, atoms numbered as in the SMILES, hydrogens last, machine-learned potential, ±0.4 kJ/mol)

NCC/N=C\CBr

conformer,shape,relative energy (kJ/mol)
1,H8-N1-C2-C3 -168°; N1-C2-C3-N4 -63°; C2-C3-N4-C5 105°; N4-C5-C6-Br7 104°,0.00
2,H8-N1-C2-C3 178°; N1-C2-C3-N4 -63°; C2-C3-N4-C5 -177°; N4-C5-C6-Br7 110°,2.38
3,H8-N1-C2-C3 56°; N1-C2-C3-N4 -60°; C2-C3-N4-C5 160°; N4-C5-C6-Br7 -94°,3.38
4,H8-N1-C2-C3 -178°; N1-C2-C3-N4 63°; C2-C3-N4-C5 -175°; N4-C5-C6-Br7 109°,3.43
5,H8-N1-C2-C3 156°; N1-C2-C3-N4 -72°; C2-C3-N4-C5 95°; N4-C5-C6-Br7 117°,3.88

COC(=O)[C@@H]1CO[C@@H](S(C)(=O)=O)C1

conformer,shape,relative energy (kJ/mol)
1,C1-O2-C3-O4 -1°; O2-C3-C5-C6 -71°; O7-C8-S9-C10 -58°,0.00
2,C1-O2-C3-O4 -1°; O2-C3-C5-C6 -76°; O7-C8-S9-C10 -57°,2.41
3,C1-O2-C3-O4 0°; O2-C3-C5-C6 -179°; O7-C8-S9-C10 -56°,3.95
4,C1-O2-C3-O4 1°; O2-C3-C5-C6 113°; O7-C8-S9-C10 -56°,5.19
5,C1-O2-C3-O4 0°; O2-C3-C5-C6 175°; O7-C8-S9-C10 -55°,5.45

COC(=O)[C@@H]1CO[C@H](S(C)(=O)=O)C1

conformer,shape,relative energy (kJ/mol)
1,C1-O2-C3-O4 6°; O2-C3-C5-C6 150°; O7-C8-S9-C10 54°,0.00
2,C1-O2-C3-O4 0°; O2-C3-C5-C6 -57°; O7-C8-S9-C10 58°,1.04
3,C1-O2-C3-O4 -4°; O2-C3-C5-C6 -34°; O7-C8-S9-C10 55°,1.19
4,C1-O2-C3-O4 0°; O2-C3-C5-C6 162°; O7-C8-S9-C10 56°,1.67

C=C[C@@H](OC(C)=O)S/C=C/c1ccc(C#N)cc1

conformer,shape,relative energy (kJ/mol)
1,C1-C2-C3-O4 -4°; C2-C3-O4-C5 -143°; C3-O4-C5-C6 -177°; C2-C3-S8-C9 166°; C3-S8-C9-C10 149°,0.00
2,C1-C2-C3-O4 -2°; C2-C3-O4-C5 -154°; C3-O4-C5-C6 -175°; C2-C3-S8-C9 -56°; C3-S8-C9-C10 -176°,1.49
3,C1-C2-C3-O4 -1°; C2-C3-O4-C5 -153°; C3-O4-C5-C6 -174°; C2-C3-S8-C9 -55°; C3-S8-C9-C10 159°,1.77
4,C1-C2-C3-O4 126°; C2-C3-O4-C5 -142°; C3-O4-C5-C6 180°; C2-C3-S8-C9 173°; C3-S8-C9-C10 150°,2.41
5,C1-C2-C3-O4 114°; C2-C3-O4-C5 -91°; C3-O4-C5-C6 177°; C2-C3-S8-C9 -62°; C3-S8-C9-C10 148°,8.25